Relaxed molecules, computed positions (bohr). Atoms in the order of the SMILES, hydrogens last

C[C@H](OO)C1CC1

Bonds of each atom but hydrogen, with their lengths:
C1: C2 2.862, H8 2.058, H9 2.057, H10 2.055
C2: C1 2.862, O3 2.699, C5 2.837, H11 2.069
O3: C2 2.699, O4 2.735
O4: O3 2.735, H12 1.823
C5: C2 2.837, C6 2.842, C7 2.840, H13 2.047
C6: C5 2.842, C7 2.837, H14 2.039, H15 2.039
C7: C5 2.840, C6 2.837, H16 2.038, H17 2.041

Angles: C1–C2–O3 104°, C1–C2–C5 112°, O3–C2–C5 112°, C2–O3–O4 108°, C2–C5–C6 120°, C2–C5–C7 118°, C6–C5–C7 60°, C5–C6–C7 60°, C5–C7–C6 60°

atom  x (bohr)  y (bohr)  z (bohr)
C1    -1.460    -1.821    -3.130
C2    0.168     -0.027    -1.606
O3    2.653     -0.398    -2.591
O4    4.247     1.600     -1.619
C5    0.029     -0.561    1.177
C6    0.594     1.487     3.065
C7    -2.078    0.619     2.671
H8    -0.870    -3.766    -2.806
H9    -3.425    -1.631    -2.553
H10   -1.307    -1.411    -5.138
H11   -0.377    1.937     -1.961
H12   4.933     0.799     -0.132
H13   0.553     -2.472    1.692
H14   1.113     3.314     2.323
H15   1.520     0.958     4.803
H16   -2.957    -0.499    4.131
H17   -3.337    1.877     1.673

Nc1ccc(CC(O)(O)C(=O)O)cc1

Bonds of each atom but hydrogen, with their lengths:
N1: C2 2.639, H15 1.901, H16 1.902
C2: N1 2.639, C3 2.641, C14 2.634
C3: C2 2.641, C4 2.617, H17 2.048
C4: C3 2.617, C5 2.638, H18 2.044
C5: C4 2.638, C6 2.841, C13 2.635
C6: C5 2.841, C7 2.890, H19 2.059, H20 2.056
C7: C6 2.890, O8 2.628, O9 2.656, C10 2.897
O8: C7 2.628, H21 1.825
O9: C7 2.656, H22 1.823
C10: C7 2.897, O11 2.274, O12 2.525
O11: C10 2.274
O12: C10 2.525, H23 1.827
C13: C5 2.635, C14 2.626, H24 2.047
C14: C2 2.634, C13 2.626, H25 2.045

Angles: N1–C2–C3 121°, N1–C2–C14 121°, C3–C2–C14 119°, C2–C3–C4 121°, C3–C4–C5 121°, C4–C5–C6 122°, C4–C5–C13 118°, C6–C5–C13 121°, C5–C6–C7 111°, C6–C7–O8 108°, C6–C7–O9 112°, C6–C7–C10 113°, O8–C7–O9 112°, O8–C7–C10 108°, O9–C7–C10 103°, C7–C10–O11 123°, C7–C10–O12 113°, O11–C10–O12 124°, C5–C13–C14 121°, C2–C14–C13 120°

atom  x (bohr)  y (bohr)  z (bohr)
N1    -1.041    5.245     -6.241
C2    -0.405    3.848     -4.094
C3    -1.748    4.161     -1.842
C4    -1.200    2.694     0.255
C5    0.708     0.873     0.186
C6    1.275     -0.774    2.430
C7    -0.564    -2.997    2.599
O8    -2.945    -2.040    3.167
O9    -0.569    -4.447    0.374
C10   0.159     -4.929    4.633
O11   -1.374    -5.893    6.008
O12   2.626     -5.465    4.678
C13   2.041     0.573     -2.067
C14   1.499     2.030     -4.184
H15   -1.872    6.914     -5.869
H16   0.377     5.442     -7.493
H17   -3.238    5.562     -1.745
H18   -2.275    2.951     1.974
H19   1.140     0.298     4.183
H20   3.178     -1.536    2.278
H21   -3.902    -3.404    3.911
H22   -0.828    -3.286    -1.007
H23   2.853     -6.760    5.947
H24   3.542     -0.815    -2.167
H25   2.561     1.759     -5.911

C(=C\c1ccncc1)/OCC1CCC1

Bonds of each atom but hydrogen, with their lengths:
C1: C2 2.535, O9 2.542, H15 2.043
C2: C1 2.535, C3 2.765, H16 2.043
C3: C2 2.765, C4 2.644, C8 2.638
C4: C3 2.644, C5 2.618, H17 2.042
C5: C4 2.618, N6 2.529, H18 2.045
N6: C5 2.529, C7 2.521
C7: N6 2.521, C8 2.625, H19 2.045
C8: C3 2.638, C7 2.625, H20 2.045
O9: C1 2.542, C10 2.691
C10: O9 2.691, C11 2.843, H21 2.069, H22 2.068
C11: C10 2.843, C12 2.921, C14 2.921, H23 2.064
C12: C11 2.921, C13 2.919, H24 2.054, H25 2.057
C13: C12 2.919, C14 2.919, H26 2.053, H27 2.058
C14: C11 2.921, C13 2.919, H28 2.057, H29 2.055

Angles: C2–C1–O9 128°, C1–C2–C3 123°, C2–C3–C4 124°, C2–C3–C8 120°, C4–C3–C8 116°, C3–C4–C5 120°, C4–C5–N6 124°, C5–N6–C7 116°, N6–C7–C8 124°, C3–C8–C7 120°, C1–O9–C10 117°, O9–C10–C11 108°, C10–C11–C12 119°, C10–C11–C14 119°, C12–C11–C14 88°, C11–C12–C13 88°, C12–C13–C14 88°, C11–C14–C13 88°

atom  x (bohr)  y (bohr)  z (bohr)
C1    -0.914    1.024     0.723
C2    -1.780    -1.151    1.696
C3    -3.814    -1.270    3.565
C4    -5.452    0.734     4.104
C5    -7.295    0.435     5.939
N6    -7.660    -1.690    7.261
C7    -6.116    -3.609    6.723
C8    -4.205    -3.495    4.927
O9    0.947     1.328     -0.981
C10   2.131     -0.909    -1.896
C11   4.127     -0.167    -3.779
C12   6.148     1.800     -3.019
C13   6.016     2.845     -5.741
C14   3.411     1.558     -6.025
H15   -1.674    2.837     1.278
H16   -0.936    -2.934    1.166
H17   -5.332    2.505     3.095
H18   -8.567    1.979     6.365
H19   -6.417    -5.331    7.784
H20   -3.017    -5.127    4.601
H21   0.699     -2.120    -2.770
H22   2.967     -1.929    -0.303
H23   5.032     -1.891    -4.465
H24   7.953     1.104     -2.330
H25   5.369     3.143     -1.670
H26   6.106     4.881     -5.987
H27   7.423     1.957     -6.952
H28   1.889     2.835     -5.493
H29   2.962     0.659     -7.817

C=C/C=C\CC

Bonds of each atom but hydrogen, with their lengths:
C1: C2 2.531, H7 2.041, H8 2.045
C2: C1 2.531, C3 2.746, H9 2.046
C3: C2 2.746, C4 2.537, H10 2.051
C4: C3 2.537, C5 2.828, H11 2.050
C5: C4 2.828, C6 2.889, H12 2.057, H13 2.064
C6: C5 2.889, H14 2.057, H15 2.059, H16 2.059

Angles: C1–C2–C3 123°, C2–C3–C4 126°, C3–C4–C5 127°, C4–C5–C6 112°

atom  x (bohr)  y (bohr)  z (bohr)
C1    -0.906    -0.224    5.687
C2    -0.135    0.011     3.288
C3    -0.698    -1.845    1.344
C4    0.027     -1.742    -1.085
C5    1.538     0.299     -2.329
C6    -0.043    1.768     -4.250
H7    -0.463    1.192     7.088
H8    -1.995    -1.845    6.294
H9    0.950     1.663     2.759
H10   -1.819    -3.452    1.949
H11   -0.569    -3.269    -2.316
H12   2.317     1.595     -0.934
H13   3.145     -0.561    -3.297
H14   -1.604    2.728     -3.315
H15   -0.841    0.501     -5.664
H16   1.096     3.178     -5.226

CC(=O)[C@H]1CCC[C@@H]1N[N+](=O)[O-]

Bonds of each atom but hydrogen, with their lengths:
C1: C2 2.838, H13 2.061, H14 2.050, H15 2.061
C2: C1 2.838, O3 2.292, C4 2.867
O3: C2 2.292
C4: C2 2.867, C5 2.930, C8 2.916, H16 2.057
C5: C4 2.930, C6 2.888, H17 2.061, H18 2.059
C6: C5 2.888, C7 2.882, H19 2.055, H20 2.059
C7: C6 2.882, C8 2.890, H21 2.067, H22 2.058
C8: C4 2.916, C7 2.890, N9 2.757, H23 2.062
N9: C8 2.757, N10 2.605, H24 1.908
N10: N9 2.605, O11 2.306, O12 2.303
O11: N10 2.306
O12: N10 2.303

Angles: C1–C2–O3 123°, C1–C2–C4 117°, O3–C2–C4 121°, C2–C4–C5 109°, C2–C4–C8 111°, C5–C4–C8 105°, C4–C5–C6 104°, C5–C6–C7 102°, C6–C7–C8 103°, C4–C8–C7 106°, C4–C8–N9 112°, C7–C8–N9 110°, C8–N9–N10 116°, N9–N10–O11 117°, N9–N10–O12 116°, O11–N10–O12 127°

atom  x (bohr)  y (bohr)  z (bohr)
C1    1.456     -5.249    -0.859
C2    1.883     -2.570    -0.027
O3    3.964     -1.753    0.479
C4    -0.446    -0.920    0.245
C5    -1.144    -0.703    3.082
C6    -0.029    1.836     3.889
C7    -0.588    3.513     1.613
C8    0.085     1.812     -0.625
N9    -1.429    2.528     -2.815
N10   -0.644    1.605     -5.121
O11   0.593     -0.341    -5.100
O12   -1.334    2.772     -6.983
H13   -0.011    -6.129    0.290
H14   3.200     -6.320    -0.736
H15   0.781     -5.221    -2.806
H16   -1.994    -1.728    -0.843
H17   -3.195    -0.659    3.280
H18   -0.439    -2.284    4.196
H19   -0.843    2.552     5.635
H20   2.007     1.657     4.139
H21   -2.606    3.955     1.559
H22   0.466     5.280     1.600
H23   2.094     1.981     -1.060
H24   -1.825    4.382     -3.034

CN(C)C[C@H](C=O)[C@@H]1CO1

Bonds of each atom but hydrogen, with their lengths:
C1: N2 2.746, H11 2.058, H12 2.080, H13 2.056
N2: C1 2.746, C3 2.743, C4 2.749
C3: N2 2.743, H14 2.080, H15 2.058, H16 2.055
C4: N2 2.749, C5 2.875, H17 2.063, H18 2.081
C5: C4 2.875, C6 2.860, C8 2.852, H19 2.070
C6: C5 2.860, O7 2.281, H20 2.082
O7: C6 2.281
C8: C5 2.852, C9 2.750, O10 2.707, H21 2.050
C9: C8 2.750, O10 2.709, H22 2.047, H23 2.045
O10: C8 2.707, C9 2.709

Angles: C1–N2–C3 110°, C1–N2–C4 110°, C3–N2–C4 112°, N2–C4–C5 113°, C4–C5–C6 111°, C4–C5–C8 112°, C6–C5–C8 108°, C5–C6–O7 124°, C5–C8–C9 122°, C5–C8–O10 115°, C9–C8–O10 60°, C8–C9–O10 59°, C8–O10–C9 61°

atom  x (bohr)  y (bohr)  z (bohr)
C1    -1.744    4.229     -1.932
N2    -1.399    1.871     -0.567
C3    -2.789    1.965     1.796
C4    1.281     1.431     -0.144
C5    1.841     -1.246    0.742
C6    4.657     -1.686    0.977
O7    6.242     -0.109    0.525
C8    0.765     -3.203    -1.031
C9    -1.495    -4.647    -0.422
O10   0.960     -5.768    -0.188
H11   -3.749    4.538     -2.277
H12   -1.005    5.864     -0.879
H13   -0.776    4.130     -3.743
H14   -2.093    3.467     3.055
H15   -4.778    2.318     1.402
H16   -2.650    0.172     2.791
H17   2.271     1.737     -1.928
H18   2.086     2.789     1.212
H19   1.051     -1.612    2.620
H20   5.193     -3.605    1.582
H21   1.228     -2.933    -3.010
H22   -2.450    -4.296    1.354
H23   -2.647    -5.404    -1.932